Calculated electron affinities of radicals (isolated molecules, 298.15 K, ±0.5 kcal/mol)

radical: anion | electron affinity (kcal/mol)
O=C[CH]C(O)B(O)O: O=C[CH-]C(O)B(O)O | 56.0
[O]B(O)C(O)CC=O: O=CCC(O)B([O-])O | 86.1